**Enthalpies of isomers (computed, gas phase, 298.15 K, machine-learned potential, ±1.1 kJ/mol)**

**C11H17BrN6O2**

{"isomer": "Cc1ncnc(C(=O)N[C@H]2NCC[C@H](Br)N2CO)c1N", "delta_h_relative_to_the_lowest_isomer_listed_kj_per_mol": 0.0}
{"isomer": "Cc1ncnc(C(=O)N[C@H]2NCC[C@@H](Br)N2CO)c1N", "delta_h_relative_to_the_lowest_isomer_listed_kj_per_mol": 2.9}

**C10H19NO2**

{"isomer": "COCC/C(=N\\CC1CCC1)OC", "delta_h_relative_to_the_lowest_isomer_listed_kj_per_mol": 0.0}
{"isomer": "COCC/C(=N/CC1CCC1)OC", "delta_h_relative_to_the_lowest_isomer_listed_kj_per_mol": 18.6}